Computed reaction enthalpies from bond strengths (isolated molecules, 298.15 K, bond dissociation enthalpies in kJ/mol, from a machine-learned potential, ±2 kJ/mol)

C#Cc1ccc(C(C)C)s1 + chloromethane, CCl -> methane, C + C#Cc1sc(C(C)C)cc1Cl
Broken: H-C in C#Cc1ccc(C(C)C)s1 486.5, C-Cl in chloromethane, CCl 349.7
Formed: H-C in methane, C 438.0, C-Cl in C#Cc1sc(C(C)C)cc1Cl 413.5
ΔH = 836.2 - 851.5 = -15.3 kJ/mol